Calculated bonds broken and formed (isolated molecules, 298.15 K, bond dissociation enthalpies in kcal/mol, ±0.5 kcal/mol)

CC(C)OC(=O)CC(F)F + hydrogen ([H][H]) -> CC(C)OC(=O)CCF + hydrogen fluoride (F); broken C-F in CC(C)OC(=O)CC(F)F 121.3, H-H in hydrogen ([H][H]) 104.1; formed C-H in CC(C)OC(=O)CCF 100.3, F-H in hydrogen fluoride (F) 136.3; ΔH 225.4 - 236.6 = -11.2 kcal/mol